# Dissociation curves, computed (isolated molecules, molecules kept rigid in the shapes that they have in contact, zero with the same shapes far apart, ±0.004 eV)

## N[C@@H]([SiH3])C(=O)O and CC#N, C···C

{"distance_angstrom": 2.72, "energy_ev": -0.254}
{"distance_angstrom": 2.92, "energy_ev": -0.411}
{"distance_angstrom": 3.12, "energy_ev": -0.446}
{"distance_angstrom": 3.32, "energy_ev": -0.425}
{"distance_angstrom": 3.52, "energy_ev": -0.382}
{"distance_angstrom": 3.82, "energy_ev": -0.308}
{"distance_angstrom": 4.12, "energy_ev": -0.245}
{"distance_angstrom": 4.62, "energy_ev": -0.168}
{"distance_angstrom": 5.12, "energy_ev": -0.119}
{"distance_angstrom": 6.12, "energy_ev": -0.064}
{"distance_angstrom": 7.12, "energy_ev": -0.039}
{"distance_angstrom": 9.12, "energy_ev": -0.018}

## CC(=O)[O-] and C[N+](=O)[O-], O···C

{"distance_angstrom": 2.47, "energy_ev": -0.650}
{"distance_angstrom": 2.67, "energy_ev": -0.810}
{"distance_angstrom": 2.87, "energy_ev": -0.848}
{"distance_angstrom": 3.07, "energy_ev": -0.825}
{"distance_angstrom": 3.27, "energy_ev": -0.774}
{"distance_angstrom": 3.57, "energy_ev": -0.682}
{"distance_angstrom": 3.87, "energy_ev": -0.591}
{"distance_angstrom": 4.37, "energy_ev": -0.468}
{"distance_angstrom": 4.87, "energy_ev": -0.377}
{"distance_angstrom": 5.87, "energy_ev": -0.259}
{"distance_angstrom": 6.87, "energy_ev": -0.183}
{"distance_angstrom": 8.87, "energy_ev": -0.110}

## NCC1C=C1 and COC=O, C···O

{"distance_angstrom": 2.91, "energy_ev": -0.108}
{"distance_angstrom": 3.11, "energy_ev": -0.194}
{"distance_angstrom": 3.31, "energy_ev": -0.213}
{"distance_angstrom": 3.51, "energy_ev": -0.202}
{"distance_angstrom": 3.71, "energy_ev": -0.179}
{"distance_angstrom": 4.01, "energy_ev": -0.141}
{"distance_angstrom": 4.31, "energy_ev": -0.107}
{"distance_angstrom": 4.81, "energy_ev": -0.067}
{"distance_angstrom": 5.31, "energy_ev": -0.042}
{"distance_angstrom": 6.31, "energy_ev": -0.018}
{"distance_angstrom": 7.31, "energy_ev": -0.009}
{"distance_angstrom": 9.31, "energy_ev": -0.003}

## S and N#Cc1ccccc1, S···N

{"distance_angstrom": 3.30, "energy_ev": -0.096}
{"distance_angstrom": 3.50, "energy_ev": -0.141}
{"distance_angstrom": 3.70, "energy_ev": -0.151}
{"distance_angstrom": 3.90, "energy_ev": -0.145}
{"distance_angstrom": 4.10, "energy_ev": -0.131}
{"distance_angstrom": 4.40, "energy_ev": -0.107}
{"distance_angstrom": 4.70, "energy_ev": -0.084}
{"distance_angstrom": 5.20, "energy_ev": -0.055}
{"distance_angstrom": 5.70, "energy_ev": -0.036}
{"distance_angstrom": 6.70, "energy_ev": -0.016}
{"distance_angstrom": 7.70, "energy_ev": -0.008}
{"distance_angstrom": 9.70, "energy_ev": -0.003}

## O/C=C/CS and CC(C)=O, H···O

{"distance_angstrom": 1.43, "energy_ev": -0.139}
{"distance_angstrom": 1.63, "energy_ev": -0.347}
{"distance_angstrom": 1.83, "energy_ev": -0.391}
{"distance_angstrom": 2.03, "energy_ev": -0.367}
{"distance_angstrom": 2.23, "energy_ev": -0.320}
{"distance_angstrom": 2.53, "energy_ev": -0.245}
{"distance_angstrom": 2.83, "energy_ev": -0.183}
{"distance_angstrom": 3.33, "energy_ev": -0.112}
{"distance_angstrom": 3.83, "energy_ev": -0.070}
{"distance_angstrom": 4.83, "energy_ev": -0.031}
{"distance_angstrom": 5.83, "energy_ev": -0.015}
{"distance_angstrom": 7.83, "energy_ev": -0.005}

## O[C@@H](S)C(F)F and ClC(Cl)Cl, S···Cl

{"distance_angstrom": 3.36, "energy_ev": -0.172}
{"distance_angstrom": 3.56, "energy_ev": -0.231}
{"distance_angstrom": 3.76, "energy_ev": -0.246}
{"distance_angstrom": 3.96, "energy_ev": -0.236}
{"distance_angstrom": 4.16, "energy_ev": -0.214}
{"distance_angstrom": 4.46, "energy_ev": -0.173}
{"distance_angstrom": 4.76, "energy_ev": -0.135}
{"distance_angstrom": 5.26, "energy_ev": -0.084}
{"distance_angstrom": 5.76, "energy_ev": -0.051}
{"distance_angstrom": 6.76, "energy_ev": -0.019}
{"distance_angstrom": 7.76, "energy_ev": -0.008}
{"distance_angstrom": 9.76, "energy_ev": -0.002}